**Heats of reaction (computed, isolated molecules, 298.15 K, machine-learned potential, ±1 kcal/mol)**

| reaction | type | ΔH (kcal/mol) | ΔG (kcal/mol) |
| --- | --- | --- | --- |
| N#Cc1cc2cccc(-c3ccccc3)c2[nH]1 + nitric acid, O[N+](=O)[O-] ⇌ N#Cc1cc2cccc(-c3ccccc3[N+](=O)[O-])c2[nH]1 + water, O | nitration of the aromatic ring with nitric acid | -26.0 | -24.3 |
| N#Cc1cc2cccc(-c3ccccc3)c2[nH]1 + chlorine, ClCl ⇌ N#Cc1cc2cccc(-c3ccc(Cl)cc3)c2[nH]1 + hydrogen chloride, Cl | chlorination of the aromatic ring | -29.0 | -28.4 |
| N#Cc1cc2cccc(-c3ccccc3)c2[nH]1 + nitric acid, O[N+](=O)[O-] ⇌ N#Cc1cc2ccc([N+](=O)[O-])c(-c3ccccc3)c2[nH]1 + water, O | nitration of the aromatic ring with nitric acid | -26.3 | -24.9 |
| N#Cc1cc2cccc(-c3ccccc3)c2[nH]1 + methane, C ⇌ hydrogen cyanide, C#N + Cc1cc2cccc(-c3ccccc3)c2[nH]1 | exchange of groups with methane | 6.7 | 6.0 |